# Conformers (computed, isolated molecules, atoms numbered as in the SMILES, hydrogens last, ±0.4 kJ/mol)

## C=C[C@H]1C[C@H]1/C=C\Cl

conformer: shape | energy above the lowest (kJ/mol)
1: C1-C2-C3-C4 150°; C4-C5-C6-C7 -150° | 0.0
2: C1-C2-C3-C4 22°; C4-C5-C6-C7 -144° | 0.5

## C=C[C@H]1C[C@@H]1/C=C/Cl

1: C1-C2-C3-C4 13°; C4-C5-C6-C7 22° | 0.0
2: C1-C2-C3-C4 -90°; C4-C5-C6-C7 22° | 1.3
3: C1-C2-C3-C4 18°; C4-C5-C6-C7 -95° | 1.5
4: C1-C2-C3-C4 -93°; C4-C5-C6-C7 -98° | 1.9

## C=C[C@H]1C[C@@H]1/C=C\Cl

1: C1-C2-C3-C4 18°; C4-C5-C6-C7 147° | 0.0
2: C1-C2-C3-C4 -92°; C4-C5-C6-C7 150° | 1.0
3: C1-C2-C3-C4 18°; C4-C5-C6-C7 -145° | 8.1
4: C1-C2-C3-C4 16°; C4-C5-C6-C7 -34° | 10.8

## CO/C(Cc1cccs1)=N/C[S@](C)=O

1: C1-O2-C3-C4 179°; O2-C3-C4-C5 -101°; C3-C4-C5-C6 43°; C3-N10-C11-S12 89°; N10-C11-S12-C13 55° | 0.0
2: C1-O2-C3-C4 -177°; O2-C3-C4-C5 98°; C3-C4-C5-C6 127°; C3-N10-C11-S12 -92°; N10-C11-S12-C13 -177° | 3.3
3: C1-O2-C3-C4 179°; O2-C3-C4-C5 110°; C3-C4-C5-C6 -34°; C3-N10-C11-S12 -93°; N10-C11-S12-C13 178° | 3.5
4: C1-O2-C3-C4 177°; O2-C3-C4-C5 -107°; C3-C4-C5-C6 -116°; C3-N10-C11-S12 -97°; N10-C11-S12-C13 -71° | 4.4
5: C1-O2-C3-C4 -176°; O2-C3-C4-C5 82°; C3-C4-C5-C6 -79°; C3-N10-C11-S12 -91°; N10-C11-S12-C13 -178° | 6.0

## CO/C(Cc1cccs1)=N\C[S@](C)=O

1: C1-O2-C3-C4 6°; O2-C3-C4-C5 73°; C3-C4-C5-C6 24°; C3-N10-C11-S12 -105°; N10-C11-S12-C13 174° | 0.0
2: C1-O2-C3-C4 -10°; O2-C3-C4-C5 -72°; C3-C4-C5-C6 -33°; C3-N10-C11-S12 -84°; N10-C11-S12-C13 -67° | 2.8
3: C1-O2-C3-C4 -9°; O2-C3-C4-C5 -75°; C3-C4-C5-C6 135°; C3-N10-C11-S12 -87°; N10-C11-S12-C13 -67° | 3.7
4: C1-O2-C3-C4 -7°; O2-C3-C4-C5 -73°; C3-C4-C5-C6 -29°; C3-N10-C11-S12 -178°; N10-C11-S12-C13 -65° | 3.8
5: C1-O2-C3-C4 -7°; O2-C3-C4-C5 -74°; C3-C4-C5-C6 -31°; C3-N10-C11-S12 177°; N10-C11-S12-C13 -64° | 3.8

## FC(F)(F)[C@H]1CCCC[C@@H]1Cc1ccccc1

1: F1-C2-C5-C6 -76°; C9-C10-C11-C12 56°; C10-C11-C12-C13 -108°; C2 on C5 equatorial; C11 on C10 equatorial | 0.0
2: F1-C2-C5-C6 -69°; C9-C10-C11-C12 -59°; C10-C11-C12-C13 -90°; C2 on C5 equatorial; C11 on C10 equatorial | 2.8
3: F1-C2-C5-C6 -65°; C9-C10-C11-C12 174°; C10-C11-C12-C13 -68°; C2 on C5 axial; C11 on C10 axial | 4.4
4: F1-C2-C5-C6 -64°; C9-C10-C11-C12 62°; C10-C11-C12-C13 -106°; C2 on C5 axial; C11 on C10 axial | 5.7
5: F1-C2-C5-C6 167°; C9-C10-C11-C12 138°; C10-C11-C12-C13 128°; C2 on C5 equatorial; C11 on C10 equatorial | 12.1